# Proton affinity by substituent (computed, gas phase, 298.15 K, from a machine-learned potential, ±0.02 eV)

substituent	molecule	product	proton affinity (eV)
nitro	O=C(O)COc1cccc([N+](=O)[O-])c1	O=C(O)C[OH+]c1cccc([N+](=O)[O-])c1	7.941
trifluoromethyl	O=C(O)COc1cccc(C(F)(F)F)c1	O=C(O)C[OH+]c1cccc(C(F)(F)F)c1	8.082
fluoro	O=C(O)COc1cccc(F)c1	O=C(O)C[OH+]c1cccc(F)c1	8.185
ethynyl	C#Cc1cccc(OCC(=O)O)c1	C#Cc1cccc([OH+]CC(=O)O)c1	8.291
carbamoyl	NC(=O)c1cccc(OCC(=O)O)c1	NC(=O)c1cccc([OH+]CC(=O)O)c1	8.313
H	O=C(O)COc1ccccc1	O=C(O)C[OH+]c1ccccc1	8.366
vinyl	C=Cc1cccc(OCC(=O)O)c1	C=Cc1cccc([OH+]CC(=O)O)c1	8.400
methyl	Cc1cccc(OCC(=O)O)c1	Cc1cccc([OH+]CC(=O)O)c1	8.435
methoxy	COc1cccc(OCC(=O)O)c1	COc1cccc([OH+]CC(=O)O)c1	8.453
aminomethyl	NCc1cccc(OCC(=O)O)c1	NCc1cccc([OH+]CC(=O)O)c1	8.514
amino	Nc1cccc(OCC(=O)O)c1	Nc1cccc([OH+]CC(=O)O)c1	8.514
acetamido	CC(=O)Nc1cccc(OCC(=O)O)c1	CC(=O)Nc1cccc([OH+]CC(=O)O)c1	8.529